**Calculated isomers of C9H11NO (gas phase, 298.15 K, machine-learned potential, ±0.009 eV)**

| isomer | relative enthalpy (eV) |
| --- | --- |
| C=CO[C@@H](/C=C\C#N)C(=C)C | 0.029 |
| C=CO[C@@H](/C=C/C#N)C(=C)C | 0.000 |